# Computed deprotonation enthalpies (isolated molecules, 298.15 K, from a machine-learned potential, ±2 kJ/mol)

## CCc1cscc1C(N)=O

ion formed           atom  deprotonation enthalpy (kJ/mol)
CCc1cscc1C([NH-])=O  N     1476.7

## CCc1cscc1CN

ion formed       atom  deprotonation enthalpy (kJ/mol)
CCc1cscc1C[NH-]  N     1624.0

## CCc1cscc1CO

ion formed      atom  deprotonation enthalpy (kJ/mol)
CCc1cscc1C[O-]  O     1540.0

## CCc1cscc1N

ion formed      atom  deprotonation enthalpy (kJ/mol)
CCc1cscc1[NH-]  N     1536.7